Electron affinities of radicals (calculated, gas phase, 298.15 K, ±2 kJ/mol)

radical	anion	electron affinity (kJ/mol)
CC#CC=NOC(=O)CC[NH]	CC#CC=NOC(=O)CC[NH-]	108.0
CC#CC=NOC(=O)[CH]CN	CC#CC=NOC(=O)[CH-]CN	204.4
CN(C)C1=C[N]c2cc(C#N)ccc21	CN(C)c1c[n-]c2cc(C#N)ccc12	239.6